Relaxed molecules, calculated positions (Å). Atoms in the order of the SMILES, hydrogens last

O=C(COc1ccccc1)NCF:

atom x y z
O1 -0.982 2.439 -1.863
C2 -0.450 2.039 -0.851
C3 1.028 1.680 -0.831
O4 1.413 0.879 0.265
C5 1.113 -0.460 0.193
C6 1.652 -1.249 1.206
C7 1.396 -2.611 1.227
C8 0.603 -3.195 0.241
C9 0.065 -2.398 -0.759
C10 0.312 -1.027 -0.794
N11 -1.079 1.930 0.356
C12 -2.480 2.090 0.469
F13 -3.135 0.884 0.269
H14 1.592 2.606 -0.739
H15 1.276 1.216 -1.784
H16 2.270 -0.780 1.959
H17 1.820 -3.220 2.013
H18 0.405 -4.256 0.257
H19 -0.560 -2.835 -1.525
H20 -0.135 -0.430 -1.575
H21 -0.568 1.489 1.101
H22 -2.818 2.781 -0.298
H23 -2.740 2.431 1.466

Double bond: O1=C2
Aromatic bonds: C5:C6, C5:C10, C6:C7, C7:C8, C8:C9, C9:C10

Angles: O1–C2–C3 121°, O1–C2–N11 124°, C3–C2–N11 115°, C2–C3–O4 114°, C3–O4–C5 117°, O4–C5–C6 115°, O4–C5–C10 124°, C6–C5–C10 121°, C5–C6–C7 120°, C6–C7–C8 120°, C7–C8–C9 119°, C8–C9–C10 121°, C5–C10–C9 119°, C2–N11–C12 121°, N11–C12–F13 111°

CP(C)C(=O)CCC(=O)c1ccc(F)cc1:

atom x y z
C1 1.339 -2.708 2.321
P2 2.510 -1.319 2.615
C3 3.775 -1.651 1.336
C4 1.622 0.053 1.741
O5 2.195 0.756 0.932
C6 0.196 0.363 2.165
C7 -0.558 1.084 1.065
C8 -0.756 0.188 -0.140
O9 -0.375 -0.968 -0.123
C10 -1.429 0.748 -1.344
C11 -1.611 -0.084 -2.452
C12 -2.230 0.388 -3.598
C13 -2.664 1.704 -3.616
F14 -3.266 2.167 -4.720
C15 -2.501 2.558 -2.540
C16 -1.877 2.068 -1.399
H17 0.512 -2.659 3.026
H18 0.949 -2.716 1.305
H19 1.879 -3.636 2.514
H20 3.319 -1.850 0.367
H21 4.378 -2.503 1.645
H22 4.420 -0.779 1.246
H23 -0.314 -0.554 2.453
H24 0.261 0.994 3.055
H25 -1.536 1.419 1.417
H26 -0.005 1.970 0.750
H27 -1.256 -1.102 -2.394
H28 -2.380 -0.237 -4.465
H29 -2.856 3.575 -2.605
H30 -1.741 2.729 -0.556

Double bonds: C4=O5, C8=O9
Aromatic bonds: C10:C11, C10:C16, C11:C12, C12:C13, C13:C15, C15:C16

Angles: C1–P2–C3 101°, C1–P2–C4 100°, C3–P2–C4 98°, P2–C4–O5 121°, P2–C4–C6 118°, O5–C4–C6 121°, C4–C6–C7 111°, C6–C7–C8 111°, C7–C8–O9 121°, C7–C8–C10 119°, O9–C8–C10 121°, C8–C10–C11 118°, C8–C10–C16 122°, C11–C10–C16 119°, C10–C11–C12 121°, C11–C12–C13 118°, C12–C13–F14 119°, C12–C13–C15 123°, F14–C13–C15 119°, C13–C15–C16 118°, C10–C16–C15 121°

O/C=C(\O)CC(F)(F)F:

atom x y z
O1 1.756 -1.033 -2.106
C2 1.238 -0.071 -1.306
C3 0.084 -0.205 -0.650
O4 -0.634 -1.367 -0.865
C5 -0.519 0.859 0.201
C6 -0.578 0.492 1.663
F7 0.632 0.331 2.197
F8 -1.245 -0.668 1.850
F9 -1.214 1.423 2.375
H10 1.149 -1.782 -2.076
H11 1.830 0.828 -1.258
H12 -1.025 -1.658 -0.038
H13 -1.541 1.076 -0.113
H14 0.067 1.773 0.126

Double bond: C2=C3

Angles: O1–C2–C3 123°, C2–C3–O4 117°, C2–C3–C5 124°, O4–C3–C5 119°, C3–C5–C6 113°, C5–C6–F7 112°, C5–C6–F8 111°, C5–C6–F9 111°, F7–C6–F8 107°, F7–C6–F9 108°, F8–C6–F9 107°

C2=C3 Z: O1 and O4 on the same side

CC(=O)O/C=C/c1cccc(C(F)(F)F)c1:

atom x y z
C1 -1.589 -5.091 0.550
C2 -1.883 -3.626 0.489
O3 -2.944 -3.105 0.687
O4 -0.750 -2.934 0.174
C5 -0.864 -1.563 0.099
C6 0.224 -0.833 -0.145
C7 0.223 0.629 -0.247
C8 -0.943 1.373 -0.462
C9 -0.900 2.757 -0.531
C10 0.308 3.434 -0.399
C11 1.471 2.700 -0.203
C12 2.778 3.411 -0.016
F13 2.811 4.582 -0.662
F14 3.812 2.684 -0.455
F15 3.014 3.676 1.278
C16 1.433 1.313 -0.128
H17 -2.503 -5.632 0.766
H18 -0.850 -5.279 1.327
H19 -1.165 -5.421 -0.396
H20 -1.858 -1.180 0.263
H21 1.175 -1.341 -0.249
H22 -1.888 0.866 -0.597
H23 -1.811 3.313 -0.701
H24 0.348 4.511 -0.464
H25 2.349 0.759 0.025

Double bonds: C2=O3, C5=C6
Aromatic bonds: C7:C8, C7:C16, C8:C9, C9:C10, C10:C11, C11:C16

Angles: C1–C2–O3 126°, C1–C2–O4 110°, O3–C2–O4 124°, C2–O4–C5 117°, O4–C5–C6 119°, C5–C6–C7 124°, C6–C7–C8 123°, C6–C7–C16 119°, C8–C7–C16 118°, C7–C8–C9 121°, C8–C9–C10 121°, C9–C10–C11 119°, C10–C11–C12 120°, C10–C11–C16 121°, C12–C11–C16 119°, C11–C12–F13 112°, C11–C12–F14 112°, C11–C12–F15 112°, F13–C12–F14 107°, F13–C12–F15 107°, F14–C12–F15 107°, C7–C16–C11 121°

C5=C6 E: O4 and C7 on opposite sides

COc1ccc(CNC(=O)CCC(=O)O)cc1:

atom x y z
C1 2.725 -1.138 -3.307
O2 1.362 -0.762 -3.367
C3 0.619 -0.969 -2.245
C4 1.109 -1.530 -1.070
C5 0.261 -1.674 0.028
C6 -1.069 -1.274 -0.029
C7 -1.942 -1.311 1.199
N8 -1.870 -0.046 1.922
C9 -0.780 0.215 2.695
O10 -0.027 -0.653 3.106
C11 -0.514 1.684 2.953
C12 0.482 2.193 1.911
C13 -0.112 2.227 0.527
O14 -1.284 2.387 0.280
O15 0.813 2.068 -0.429
C16 -1.546 -0.728 -1.224
C17 -0.717 -0.574 -2.322
H18 2.831 -2.209 -3.132
H19 3.251 -0.588 -2.524
H20 3.147 -0.885 -4.275
H21 2.136 -1.850 -0.988
H22 0.649 -2.084 0.950
H23 -1.621 -2.094 1.880
H24 -2.983 -1.488 0.931
H25 -2.254 0.758 1.447
H26 -1.431 2.271 2.905
H27 -0.079 1.777 3.944
H28 0.788 3.215 2.148
H29 1.380 1.578 1.900
H30 0.342 2.043 -1.273
H31 -2.580 -0.410 -1.293
H32 -1.084 -0.158 -3.251

Double bonds: C9=O10, C13=O14
Aromatic bonds: C3:C4, C3:C17, C4:C5, C5:C6, C6:C16, C16:C17

Angles: C1–O2–C3 117°, O2–C3–C4 124°, O2–C3–C17 116°, C4–C3–C17 120°, C3–C4–C5 119°, C4–C5–C6 121°, C5–C6–C7 121°, C5–C6–C16 118°, C7–C6–C16 121°, C6–C7–N8 111°, C7–N8–C9 119°, N8–C9–O10 123°, N8–C9–C11 115°, O10–C9–C11 122°, C9–C11–C12 109°, C11–C12–C13 112°, C12–C13–O14 125°, C12–C13–O15 112°, O14–C13–O15 123°, C6–C16–C17 121°, C3–C17–C16 120°

CC(C)(C)/C=C/C=N/Oc1ccccc1:

atom x y z
C1 2.245 -3.060 -0.594
C2 2.153 -2.738 0.893
C3 3.553 -2.448 1.441
C4 1.562 -3.937 1.642
C5 1.285 -1.542 1.166
C6 0.634 -0.795 0.266
C7 -0.176 0.338 0.662
N8 -0.784 1.019 -0.237
O9 -1.500 2.055 0.373
C10 -2.186 2.837 -0.527
C11 -2.919 3.872 0.049
C12 -3.650 4.725 -0.764
C13 -3.654 4.551 -2.145
C14 -2.918 3.513 -2.701
C15 -2.177 2.646 -1.902
H16 2.884 -3.930 -0.743
H17 2.673 -2.228 -1.154
H18 1.264 -3.288 -1.011
H19 3.514 -2.204 2.504
H20 4.194 -3.323 1.318
H21 4.011 -1.610 0.916
H22 0.570 -4.182 1.262
H23 1.477 -3.728 2.708
H24 2.203 -4.811 1.518
H25 1.191 -1.274 2.217
H26 0.684 -1.005 -0.794
H27 -0.265 0.604 1.713
H28 -2.903 3.992 1.123
H29 -4.218 5.528 -0.315
H30 -4.225 5.215 -2.778
H31 -2.913 3.368 -3.772
H32 -1.606 1.840 -2.332

Double bonds: C5=C6, C7=N8
Aromatic bonds: C10:C11, C10:C15, C11:C12, C12:C13, C13:C14, C14:C15

Angles: C1–C2–C3 110°, C1–C2–C4 110°, C1–C2–C5 112°, C3–C2–C4 109°, C3–C2–C5 108°, C4–C2–C5 108°, C2–C5–C6 127°, C5–C6–C7 122°, C6–C7–N8 119°, C7–N8–O9 109°, N8–O9–C10 113°, O9–C10–C11 114°, O9–C10–C15 125°, C11–C10–C15 121°, C10–C11–C12 119°, C11–C12–C13 120°, C12–C13–C14 119°, C13–C14–C15 121°, C10–C15–C14 119°

C5=C6 E: C2 and C7 on opposite sides
C7=N8 E: C6 and O9 on opposite sides

CC(=O)C[C@](N)(C#N)[S@@](C)=O:

atom x y z
C1 1.079 1.045 -3.041
C2 1.026 0.222 -1.784
O3 1.742 -0.739 -1.609
C4 0.011 0.666 -0.748
C5 -0.156 -0.320 0.411
N6 1.019 -0.571 1.210
C7 -0.765 -1.566 -0.058
N8 -1.327 -2.508 -0.425
S9 -1.394 0.509 1.548
C10 -1.546 -0.812 2.747
O11 -0.590 1.583 2.183
H12 0.189 0.834 -3.636
H13 1.964 0.789 -3.615
H14 1.069 2.109 -2.809
H15 -0.946 0.844 -1.246
H16 0.334 1.626 -0.334
H17 1.773 -0.863 0.603
H18 1.271 0.297 1.674
H19 -0.552 -1.101 3.077
H20 -2.129 -0.395 3.563
H21 -2.073 -1.647 2.291

Double bonds: C2=O3, S9=O11
Triple bond: C7#N8

Angles: C1–C2–O3 122°, C1–C2–C4 116°, O3–C2–C4 122°, C2–C4–C5 114°, C4–C5–N6 116°, C4–C5–C7 111°, C4–C5–S9 104°, N6–C5–C7 112°, N6–C5–S9 106°, C7–C5–S9 107°, C5–C7–N8 175°, C5–S9–C10 98°, C5–S9–O11 103°, C10–S9–O11 107°

CSC(=O)CCC(=O)NC(C)=O:

atom x y z
C1 3.345 -0.091 -2.486
S2 1.654 -0.353 -3.036
C3 0.951 -0.866 -1.502
O4 1.588 -0.935 -0.477
C5 -0.514 -1.237 -1.592
C6 -1.123 -1.367 -0.211
C7 -1.131 -0.028 0.503
O8 -1.044 1.024 -0.089
N9 -1.283 -0.134 1.871
C10 -1.355 0.870 2.845
C11 -1.254 2.297 2.407
O12 -1.496 0.530 3.997
H13 3.365 0.658 -1.701
H14 3.903 0.254 -3.352
H15 3.765 -1.021 -2.115
H16 -1.034 -0.480 -2.178
H17 -0.585 -2.181 -2.133
H18 -0.572 -2.094 0.384
H19 -2.157 -1.710 -0.284
H20 -1.329 -1.060 2.267
H21 -1.306 2.917 3.296
H22 -0.325 2.465 1.867
H23 -2.060 2.540 1.718

Double bonds: C3=O4, C7=O8, C10=O12

Angles: C1–S2–C3 99°, S2–C3–O4 123°, S2–C3–C5 114°, O4–C3–C5 123°, C3–C5–C6 111°, C5–C6–C7 111°, C6–C7–O8 122°, C6–C7–N9 114°, O8–C7–N9 124°, C7–N9–C10 130°, N9–C10–C11 118°, N9–C10–O12 118°, C11–C10–O12 124°